**Vibrations of CS(=O)(=O)[C@H]1OCOO1, C3H6O5S (calculated, gas phase, harmonic)**

Vibrational wavenumbers, cm⁻¹: 44, 113, 168, 199, 213, 294, 310, 362, 427, 454, 530, 690, 734, 778, 834, 876, 961, 974, 985, 1013, 1077, 1128, 1164, 1182, 1244, 1278, 1326, 1357, 1389, 1404, 1456, 1462, 1530, 3062, 3067, 3079, 3157, 3171, 3193
Zero-point energy: 66.7 kcal/mol
Entropy at 298.15 K (vibrations below 60 cm^-1 counted as 60): 386.4 J/(mol K)
Rotational constants (GHz): 2.749, 1.161, 1.095